## Bond dissociation enthalpies (calculated, isolated molecules, 298.15 K, some bonds left out, ±2 kJ/mol)

### CC(=O)C(O)C(=O)OCC(C)C

bond: radicals formed; bond dissociation enthalpy (kJ/mol)
- O-H: CC(=O)C([O])C(=O)OCC(C)C + [H] (hydrogen atom); 452.6
- C-H: [CH2]C(C)COC(=O)C(O)C(C)=O + [H] (hydrogen atom); 426.7
- C-O: CC(=O)C(O)[C]=O + CC(C)C[O]; 415.7
- C-H: CC(=O)C(O)C(=O)O[CH]C(C)C + [H] (hydrogen atom); 414.7
- C-H: C[C](C)COC(=O)C(O)C(C)=O + [H] (hydrogen atom); 406.0
- C-H: [CH2]C(=O)C(O)C(=O)OCC(C)C + [H] (hydrogen atom); 401.5
- C-O: CC(=O)C(O)C([O])=O + [CH2]C(C)C; 383.0
- C-C: [CH2]OC(=O)C(O)C(C)=O + C[CH]C (isopropyl radical); 373.1
- C-C: C[CH]COC(=O)C(O)C(C)=O + [CH3] (methyl radical); 372.7
- C-O: CC(=O)[CH]C(=O)OCC(C)C + [OH] (hydroxyl radical); 365.5
- C-C: [CH3] (methyl radical) + CC(C)COC(=O)C(O)[C]=O; 360.9
- C-H: CC(=O)[C](O)C(=O)OCC(C)C + [H] (hydrogen atom); 324.2
- C-C: CC(=O)[CH]O + CC(C)CO[C]=O; 299.5
- C-C: C[C]=O (acetyl radical) + CC(C)COC(=O)[CH]O; 281.0

### CC(CCOC1NC1P(C)C)c1ccccc1C(N)=O

- C-H: CC(CCOC1NC1P(C)C)c1ccc[c]c1C(N)=O + [H] (hydrogen atom); 478.2
- C-H: CC(CCOC1NC1P(C)C)c1cc[c]cc1C(N)=O + [H] (hydrogen atom); 475.6
- C-H: CC(CCOC1NC1P(C)C)c1c[c]ccc1C(N)=O + [H] (hydrogen atom); 473.3
- N-H: CC(CCOC1NC1P(C)C)c1ccccc1C([NH])=O + [H] (hydrogen atom); 470.3
- C-H: CC(CCOC1NC1P(C)C)c1[c]cccc1C(N)=O + [H] (hydrogen atom); 469.6
- C-H: CC(CCO[C]1NC1P(C)C)c1ccccc1C(N)=O + [H] (hydrogen atom); 436.5
- C-H: [CH2]C(CCOC1NC1P(C)C)c1ccccc1C(N)=O + [H] (hydrogen atom); 425.3
- C-C: C[CH]CCOC1NC1P(C)C + NC(=O)c1[c]cccc1; 422.6
- C-H: CC([CH]COC1NC1P(C)C)c1ccccc1C(N)=O + [H] (hydrogen atom); 420.9
- C-C: CC(CCOC1NC1P(C)C)c1[c]cccc1 + N[C]=O; 419.1
- C-H: CC(CCOC1N[C]1P(C)C)c1ccccc1C(N)=O + [H] (hydrogen atom); 415.1
- C-H: [CH2]P(C)C1NC1OCCC(C)c1ccccc1C(N)=O + [H] (hydrogen atom); 411.6
- C-O: CC(CC[O])c1ccccc1C(N)=O + CP(C)C1[CH]N1; 409.0
- C-N: CC(CCOC1NC1P(C)C)c1ccccc1[C]=O + [NH2] (amino radical); 406.0
- C-H: CC(C[CH]OC1NC1P(C)C)c1ccccc1C(N)=O + [H] (hydrogen atom); 405.7
- N-H: CC(CCOC1[N]C1P(C)C)c1ccccc1C(N)=O + [H] (hydrogen atom); 401.8
- C-H: C[C](CCOC1NC1P(C)C)c1ccccc1C(N)=O + [H] (hydrogen atom); 388.2
- C-C: [CH2]C(C)c1ccccc1C(N)=O + [CH2]OC1NC1P(C)C; 388.2
- C-C: C[CH]c1ccccc1C(N)=O + [CH2]COC1NC1P(C)C; 337.2
- C-P: CC(CCOC1[CH]N1)c1ccccc1C(N)=O + C[P]C; 337.2
- C-C: [CH3] (methyl radical) + CP(C)C1NC1OCC[CH]c1ccccc1C(N)=O; 334.7
- C-P: C[P]C1NC1OCCC(C)c1ccccc1C(N)=O + [CH3] (methyl radical); 314.3

### CC#Cc1nnc[nH]1

- C-C: [C]#CC + [c]1nnc[nH]1; 605.9
- C-C: [CH3] (methyl radical) + [C]#Cc1nnc[nH]1; 524.4
- C-H: CC#Cc1nn[c][nH]1 + [H] (hydrogen atom); 495.0
- N-H: CC#CC1=NN=C[N]1 + [H] (hydrogen atom); 409.3
- C-H: [CH2]C#Cc1nnc[nH]1 + [H] (hydrogen atom); 374.0

### NC(=O)CC=COc1ccccc1

- C-H: NC(=O)CC=COc1cc[c]cc1 + [H] (hydrogen atom); 476.0
- C-H: NC(=O)CC=COc1[c]cccc1 + [H] (hydrogen atom); 474.4
- N-H: [NH]C(=O)CC=COc1ccccc1 + [H] (hydrogen atom); 472.6
- C-H: NC(=O)CC=COc1c[c]ccc1 + [H] (hydrogen atom); 472.0
- C-H: NC(=O)C[C]=COc1ccccc1 + [H] (hydrogen atom); 469.3
- C-H: NC(=O)CC=[C]Oc1ccccc1 + [H] (hydrogen atom); 460.5
- C-C: [CH2]C(N)=O + [CH]=COc1ccccc1; 426.0
- C-N: [NH2] (amino radical) + O=[C]CC=COc1ccccc1; 417.8
- C-O: [CH]=CCC(N)=O + [O]c1ccccc1 (phenoxy radical); 340.6
- C-H: NC(=O)[CH]C=COc1ccccc1 + [H] (hydrogen atom); 339.5
- C-O: NC(=O)CC=C[O] + [c]1ccccc1 (phenyl radical); 316.3
- C-C: N[C]=O + [CH2]C=COc1ccccc1; 303.9

### O=S(=O)(CBr)NCC(F)(F)F

- C-F: O=S(=O)(CBr)NC[C](F)F + [F] (fluorine atom); 532.9
- N-H: O=S(=O)(CBr)[N]CC(F)(F)F + [H] (hydrogen atom); 435.1
- C-H: O=S(=O)([CH]Br)NCC(F)(F)F + [H] (hydrogen atom); 413.8
- C-H: O=S(=O)(CBr)N[CH]C(F)(F)F + [H] (hydrogen atom); 406.0
- C-C: [CH2]NS(=O)(=O)CBr + F[C](F)F; 392.3
- C-N: [NH]S(=O)(=O)CBr + [CH2]C(F)(F)F; 380.6
- N-S: O=[S](=O)CBr + [NH]CC(F)(F)F; 321.4
- C-S: O=[S](=O)NCC(F)(F)F + [CH2]Br; 294.6
- C-Br: [CH2]S(=O)(=O)NCC(F)(F)F + [Br] (bromine atom); 286.3

### CS(=O)(=O)CNc1cccc(C(N)=O)c1

- C-H: CS(=O)(=O)CNc1[c]ccc(C(N)=O)c1 + [H] (hydrogen atom); 473.9
- C-H: CS(=O)(=O)CNc1c[c]cc(C(N)=O)c1 + [H] (hydrogen atom); 472.8
- C-H: CS(=O)(=O)CNc1cc[c]c(C(N)=O)c1 + [H] (hydrogen atom); 470.2
- C-H: CS(=O)(=O)CNc1[c]c(C(N)=O)ccc1 + [H] (hydrogen atom); 470.2
- N-H: CS(=O)(=O)CNc1cccc(C([NH])=O)c1 + [H] (hydrogen atom); 464.9
- C-H: [CH2]S(=O)(=O)CNc1cccc(C(N)=O)c1 + [H] (hydrogen atom); 435.2
- C-N: CS(=O)(=O)C[NH] + NC(=O)c1c[c]ccc1; 430.7
- C-C: CS(=O)(=O)CNc1c[c]ccc1 + N[C]=O; 424.4
- C-N: CS(=O)(=O)CNc1cccc([C]=O)c1 + [NH2] (amino radical); 415.1
- C-H: CS(=O)(=O)[CH]Nc1cccc(C(N)=O)c1 + [H] (hydrogen atom); 370.6
- N-H: CS(=O)(=O)C[N]c1cccc(C(N)=O)c1 + [H] (hydrogen atom); 370.2
- C-N: [CH2]S(C)(=O)=O + [NH]c1cccc(C(N)=O)c1; 324.5
- C-S: [CH3] (methyl radical) + NC(=O)c1cccc(NC[S](=O)=O)c1; 289.3
- C-S: C[S](=O)=O + [CH2]Nc1cccc(C(N)=O)c1; 266.9

### COc1ccc(C=C=O)cc1

- C-H: COc1c[c]c(C=C=O)cc1 + [H] (hydrogen atom); 471.2
- C-H: COc1[c]cc(C=C=O)cc1 + [H] (hydrogen atom); 471.1
- C-C: COc1cc[c]cc1 + [CH]=C=O; 453.9
- C-O: C[O] (methoxy radical) + O=C=Cc1cc[c]cc1; 425.5
- C-H: [CH2]Oc1ccc(C=C=O)cc1 + [H] (hydrogen atom); 407.7
- C-H: COc1ccc([C]=C=O)cc1 + [H] (hydrogen atom); 391.3
- C-O: [CH3] (methyl radical) + [O]c1ccc(C=C=O)cc1; 252.5